Conformers (computed, gas phase, atoms numbered as in the SMILES, hydrogens last, ±0.1 kcal/mol)

**C#Cc1ccc(Cl)c(OC)c1[C@H](O)n1ccnc1**

conformer: shape | energy above the lowest (kcal/mol)
1: C6-C8-O9-C10 -78°; C8-C11-C12-O13 52°; C11-C12-O13-H26 -49°; C11-C12-N14-C15 -43° | 0.00
2: C6-C8-O9-C10 -78°; C8-C11-C12-O13 50°; C11-C12-O13-H26 -50°; C11-C12-N14-C15 150° | 0.20
3: C6-C8-O9-C10 -86°; C8-C11-C12-O13 -120°; C11-C12-O13-H26 -58°; C11-C12-N14-C15 -32° | 2.90

**C#Cc1ccc(N(C)C)cc1CN**

1: C5-C6-N7-C8 165°; C10-C11-C12-N13 -107°; C11-C12-N13-H26 -63° | 0.00
2: C5-C6-N7-C8 16°; C10-C11-C12-N13 -14°; C11-C12-N13-H26 -71° | 0.80
3: C5-C6-N7-C8 -17°; C10-C11-C12-N13 2°; C11-C12-N13-H26 -61° | 1.28
4: C5-C6-N7-C8 -166°; C10-C11-C12-N13 100°; C11-C12-N13-H26 178° | 1.29

**C#Cc1ccc(N(C)CS(N)(=O)=O)c(CCc2nnns2)c1**

1: C5-C6-N7-C8 95°; C6-N7-C9-S10 -133°; N7-C9-S10-N11 -177°; C9-S10-N11-H31 -116°; C6-C14-C15-C16 -71° | 0.00
2: C5-C6-N7-C8 -33°; C6-N7-C9-S10 -59°; N7-C9-S10-N11 77°; C9-S10-N11-H31 131°; C6-C14-C15-C16 -90° | 0.47
3: C5-C6-N7-C8 -32°; C6-N7-C9-S10 -61°; N7-C9-S10-N11 74°; C9-S10-N11-H31 -65°; C6-C14-C15-C16 -92° | 0.61
4: C5-C6-N7-C8 -33°; C6-N7-C9-S10 -60°; N7-C9-S10-N11 78°; C9-S10-N11-H31 131°; C6-C14-C15-C16 -114° | 1.15
5: C5-C6-N7-C8 -35°; C6-N7-C9-S10 -61°; N7-C9-S10-N11 76°; C9-S10-N11-H31 70°; C6-C14-C15-C16 -75° | 1.93

**C#Cc1ccc(N(CO)C(C)=O)cc1[N+](=O)[O-]**

1: C5-C6-N7-C8 -46°; C6-N7-C8-O9 94°; N7-C8-O9-H23 72°; C6-N7-C10-C11 14°; C13-C14-N15-O16 -31° | 0.00
2: C5-C6-N7-C8 -132°; C6-N7-C8-O9 -94°; N7-C8-O9-H23 -72°; C6-N7-C10-C11 -13°; C13-C14-N15-O16 145° | 0.51
3: C5-C6-N7-C8 -67°; C6-N7-C8-O9 -94°; N7-C8-O9-H23 -70°; C6-N7-C10-C11 -19°; C13-C14-N15-O16 -148°; hydrogen bond O9-H···O12 2.26 Å | 0.82
4: C5-C6-N7-C8 146°; C6-N7-C8-O9 89°; N7-C8-O9-H23 -176°; C6-N7-C10-C11 -175°; C13-C14-N15-O16 -149° | 3.69

**C#Cc1ccc(/N=N/c2cncnc2C)o1**

1: C5-C6-N7-N8 179°; N7-N8-C9-C10 -18° | 0.00
2: C5-C6-N7-N8 -1°; N7-N8-C9-C10 -14° | 0.45
3: C5-C6-N7-N8 -2°; N7-N8-C9-C10 166° | 1.55

**C#Cc1ccc(NC(C)=O)c2sc(S(N)(=O)=O)nc12**

1: C5-C6-N7-C8 6°; C6-N7-C8-C9 178°; S12-C13-S14-N15 149°; C13-S14-N15-H27 63° | 0.00
2: C5-C6-N7-C8 1°; C6-N7-C8-C9 178°; S12-C13-S14-N15 173°; C13-S14-N15-H27 -65° | 0.15
3: C5-C6-N7-C8 137°; C6-N7-C8-C9 -174°; S12-C13-S14-N15 143°; C13-S14-N15-H27 61° | 1.00
4: C5-C6-N7-C8 -5°; C6-N7-C8-C9 -178°; S12-C13-S14-N15 -118°; C13-S14-N15-H27 117° | 1.66
5: C5-C6-N7-C8 -5°; C6-N7-C8-C9 -177°; S12-C13-S14-N15 -118°; C13-S14-N15-H27 -108° | 1.68